**Conformers (calculated, gas phase, atoms numbered as in the SMILES, hydrogens last, from a machine-learned potential, ±0.4 kJ/mol)**

CC(=O)[C@@H]1CCN[C@H](C#N)C1

conformer,shape,relative energy (kJ/mol)
1,C1-C2-C4-C5 175°; C2 on C4 axial; C9 on C8 axial,0.00
2,C1-C2-C4-C5 -56°; C2 on C4 equatorial; C9 on C8 equatorial,1.85
3,C1-C2-C4-C5 179°; C2 on C4 equatorial; C9 on C8 equatorial,2.12
4,C1-C2-C4-C5 84°; C2 on C4 equatorial; C9 on C8 equatorial,4.54
5,C1-C2-C4-C5 -71°; C2 on C4 equatorial; C9 on C8 equatorial,4.90

CC(=O)[C@@H]1CCN[C@@]([C@@H](C)C(N)=O)(N(C)C)[C@H]1[C@@H](C)n1cncn1

conformer,shape,relative energy (kJ/mol)
1,C1-C2-C4-C5 63°; N7-C8-C9-C10 -60°; C8-C9-C11-N12 -48°; C9-C11-N12-H38 177°; N7-C8-N14-C15 -153°; hydrogen bond N12-H···N7 2.07 Å,0.00
2,C1-C2-C4-C5 -175°; N7-C8-C9-C10 -63°; C8-C9-C11-N12 129°; C9-C11-N12-H38 4°; N7-C8-N14-C15 -167°; hydrogen bond N7-H···O13 2.05 Å,3.09
3,C1-C2-C4-C5 54°; N7-C8-C9-C10 -71°; C8-C9-C11-N12 -40°; C9-C11-N12-H38 24°; N7-C8-N14-C15 51°; C2 on C4 equatorial; C9 on C8 equatorial; N14 on C8 axial; C18 on C17 equatorial; hydrogen bond N12-H···N7 2.00 Å,3.74
4,C1-C2-C4-C5 -96°; N7-C8-C9-C10 60°; C8-C9-C11-N12 73°; C9-C11-N12-H38 175°; N7-C8-N14-C15 -165°; hydrogen bond N12-H···O3 2.02 Å,8.32
5,C1-C2-C4-C5 47°; N7-C8-C9-C10 38°; C8-C9-C11-N12 -38°; C9-C11-N12-H38 180°; N7-C8-N14-C15 88°; C2 on C4 equatorial; C9 on C8 equatorial; N14 on C8 axial; C18 on C17 equatorial; hydrogen bond N12-H···N14 1.92 Å,8.50

CC(=O)[C@@H]1CCN[C@@H](NC(=O)c2cccnc2)[C@@]1(S)C(=O)O

conformer,shape,relative energy (kJ/mol)
1,C1-C2-C4-C5 -177°; N7-C8-N9-C10 -141°; C8-N9-C10-O11 -6°; N9-C10-C12-C13 -154°; C8-C18-S19-H38 -92°; C2 on C4 equatorial; N9 on C8 axial; S19 on C18 axial; C20 on C18 equatorial,0.00
2,C1-C2-C4-C5 -103°; N7-C8-N9-C10 -61°; C8-N9-C10-O11 10°; N9-C10-C12-C13 -24°; C8-C18-S19-H38 33°; C2 on C4 equatorial; N9 on C8 axial; S19 on C18 axial; C20 on C18 equatorial; hydrogen bond N7-H···O11 2.19 Å,4.35
3,C1-C2-C4-C5 7°; N7-C8-N9-C10 -117°; C8-N9-C10-O11 -1°; N9-C10-C12-C13 163°; C8-C18-S19-H38 170°; hydrogen bond N9-H···O21 2.03 Å; hydrogen bond O22-H···O3 1.69 Å,5.44
4,C1-C2-C4-C5 -44°; N7-C8-N9-C10 -144°; C8-N9-C10-O11 -8°; N9-C10-C12-C13 26°; C8-C18-S19-H38 -63°; C2 on C4 equatorial; N9 on C8 axial; S19 on C18 axial; C20 on C18 equatorial,9.93
5,C1-C2-C4-C5 -165°; N7-C8-N9-C10 -142°; C8-N9-C10-O11 -11°; N9-C10-C12-C13 22°; C8-C18-S19-H38 -94°,12.92

CC(=O)[C@@H]1CCN[C@@H](NC(=O)c2cccnc2)[C@]1(S)C(=O)O

conformer,shape,relative energy (kJ/mol)
1,C1-C2-C4-C5 -163°; N7-C8-N9-C10 -63°; C8-N9-C10-O11 4°; N9-C10-C12-C13 26°; C8-C18-S19-H38 -152°; C2 on C4 equatorial; N9 on C8 axial; S19 on C18 equatorial; C20 on C18 axial; hydrogen bond N7-H···O11 2.28 Å; hydrogen bond O22-H···N7 1.73 Å,0.00
2,C1-C2-C4-C5 -102°; N7-C8-N9-C10 -142°; C8-N9-C10-O11 -12°; N9-C10-C12-C13 -161°; C8-C18-S19-H38 -70°; C2 on C4 axial; N9 on C8 equatorial; S19 on C18 axial; C20 on C18 equatorial,4.68
3,C1-C2-C4-C5 -62°; N7-C8-N9-C10 36°; C8-N9-C10-O11 6°; N9-C10-C12-C13 29°; C8-C18-S19-H38 10°; C2 on C4 axial; N9 on C8 equatorial; S19 on C18 axial; C20 on C18 equatorial; hydrogen bond N7-H···O11 2.08 Å,8.70
4,C1-C2-C4-C5 -94°; N7-C8-N9-C10 -121°; C8-N9-C10-O11 -5°; N9-C10-C12-C13 -159°; C8-C18-S19-H38 139°; C2 on C4 axial; N9 on C8 equatorial; S19 on C18 axial; C20 on C18 equatorial,14.25
5,C1-C2-C4-C5 -54°; N7-C8-N9-C10 -77°; C8-N9-C10-O11 0°; N9-C10-C12-C13 24°; C8-C18-S19-H38 -115°,15.83

CC(=O)[C@@H]1CCN[C@H](NC(=O)c2cccnc2)[C@]1(S)C(=O)O

conformer,shape,relative energy (kJ/mol)
1,C1-C2-C4-C5 -111°; N7-C8-N9-C10 83°; C8-N9-C10-O11 6°; N9-C10-C12-C13 0°; C8-C18-S19-H38 -66°; C2 on C4 equatorial; N9 on C8 equatorial; S19 on C18 equatorial; C20 on C18 axial; hydrogen bond N9-H···O21 1.91 Å; hydrogen bond O22-H···O3 1.63 Å,0.00
2,C1-C2-C4-C5 80°; N7-C8-N9-C10 63°; C8-N9-C10-O11 -9°; N9-C10-C12-C13 22°; C8-C18-S19-H38 -130°; C2 on C4 equatorial; N9 on C8 equatorial; S19 on C18 equatorial; C20 on C18 axial; hydrogen bond N7-H···O11 2.09 Å; hydrogen bond O22-H···N7 1.66 Å,2.02
3,C1-C2-C4-C5 -48°; N7-C8-N9-C10 74°; C8-N9-C10-O11 0°; N9-C10-C12-C13 166°; C8-C18-S19-H38 177°; C2 on C4 equatorial; N9 on C8 equatorial; S19 on C18 equatorial; C20 on C18 axial; hydrogen bond N9-H···O21 2.01 Å,2.81
4,C1-C2-C4-C5 33°; N7-C8-N9-C10 65°; C8-N9-C10-O11 -12°; N9-C10-C12-C13 158°; C8-C18-S19-H38 -166°; C2 on C4 equatorial; N9 on C8 equatorial; S19 on C18 equatorial; C20 on C18 axial; hydrogen bond N7-H···O11 2.12 Å; hydrogen bond O22-H···N7 1.70 Å,2.89

CC(=O)[C@@H]1CCN[C@@H]1/C=N\[C@H]1CC[C@@H]1S(N)(=O)=O

conformer,shape,relative energy (kJ/mol)
1,C1-C2-C4-C5 -144°; N7-C8-C9-N10 119°; C9-N10-C11-C12 159°; C13-C14-S15-N16 173°; C14-S15-N16-H36 94°; hydrogen bond N16-H···N7 1.98 Å,0.00
2,C1-C2-C4-C5 51°; N7-C8-C9-N10 173°; C9-N10-C11-C12 148°; C13-C14-S15-N16 71°; C14-S15-N16-H36 113°,13.59
3,C1-C2-C4-C5 60°; N7-C8-C9-N10 46°; C9-N10-C11-C12 142°; C13-C14-S15-N16 -57°; C14-S15-N16-H36 145°; hydrogen bond N7-H···O17 2.12 Å; hydrogen bond N16-H···N7 2.15 Å,15.18
4,C1-C2-C4-C5 -161°; N7-C8-C9-N10 125°; C9-N10-C11-C12 159°; C13-C14-S15-N16 67°; C14-S15-N16-H36 115°; hydrogen bond N7-H···O17 2.26 Å,15.27
5,C1-C2-C4-C5 45°; N7-C8-C9-N10 129°; C9-N10-C11-C12 161°; C13-C14-S15-N16 65°; C14-S15-N16-H36 -68°; hydrogen bond N7-H···O18 2.30 Å,20.02